A distorted molecule, calculated positions (Å) and forces (kcal/mol/Å, ±0.2). Atoms in the order of the SMILES, hydrogens last

## CC(=O)NCC#C[SiH3]

Energy above the relaxed shape: 110.6 kcal/mol

atom x y z Fx Fy Fz
C1 2.633 -0.913 -1.849 154.8 30.6 180.9
C2 2.192 -0.919 -0.294 -70.8 20.6 -27.9
O3 2.786 -1.294 0.678 13.2 -0.4 -4.7
N4 0.799 -0.471 -0.160 126.4 -26.1 -8.8
C5 0.174 -0.532 1.061 12.9 146.3 64.9
C6 -1.160 0.212 1.114 520.4 -285.3 92.4
C7 -2.042 0.741 0.875 -482.0 271.0 -118.5
Si8 -3.652 1.538 0.712 -2.9 64.3 54.0
H9 3.779 -0.459 -1.786 -62.7 -35.5 -6.5
H10 2.142 -0.194 -2.231 -92.0 96.0 -85.3
H11 2.642 -1.879 -2.045 -4.8 -93.5 -47.5
H12 0.334 -0.264 -0.941 -47.4 20.6 -79.9
H13 -0.103 -1.470 1.211 -7.6 -98.9 48.4
H14 1.017 0.076 1.742 -59.7 -55.3 -13.2
H15 -3.567 2.884 1.635 2.6 -32.7 -30.1
H16 -4.744 0.930 1.454 -3.2 -18.0 -2.6
H17 -4.118 1.975 -0.581 3.0 -3.5 -15.5